Conformers, computed (gas phase, atoms numbered as in the SMILES, hydrogens last, from a machine-learned potential, ±0.4 kJ/mol):

CC(=O)C/C=C/C=C\C=C\c1ccc(C#N)cc1

| conformer | shape | relative energy (kJ/mol) |
| --- | --- | --- |
| 1 | C1-C2-C4-C5 178°; C2-C4-C5-C6 116°; C5-C6-C7-C8 43°; C7-C8-C9-C10 -174°; C9-C10-C11-C12 177° | 0.00 |
| 2 | C1-C2-C4-C5 166°; C2-C4-C5-C6 -131°; C5-C6-C7-C8 180°; C7-C8-C9-C10 -180°; C9-C10-C11-C12 8° | 0.09 |
| 3 | C1-C2-C4-C5 -87°; C2-C4-C5-C6 116°; C5-C6-C7-C8 -178°; C7-C8-C9-C10 180°; C9-C10-C11-C12 -3° | 0.22 |
| 4 | C1-C2-C4-C5 -66°; C2-C4-C5-C6 -105°; C5-C6-C7-C8 180°; C7-C8-C9-C10 -179°; C9-C10-C11-C12 -171° | 2.50 |

CC(=O)C/C=C/C=C/C=C/c1ccc(C)cc1

| conformer | shape | relative energy (kJ/mol) |
| --- | --- | --- |
| 1 | C1-C2-C4-C5 -83°; C2-C4-C5-C6 114°; C5-C6-C7-C8 180°; C7-C8-C9-C10 180°; C9-C10-C11-C12 -179° | 0.00 |
| 2 | C1-C2-C4-C5 -165°; C2-C4-C5-C6 133°; C5-C6-C7-C8 -178°; C7-C8-C9-C10 -179°; C9-C10-C11-C12 -175° | 0.83 |
| 3 | C1-C2-C4-C5 -50°; C2-C4-C5-C6 -106°; C5-C6-C7-C8 -179°; C7-C8-C9-C10 -179°; C9-C10-C11-C12 -177° | 2.34 |
| 4 | C1-C2-C4-C5 -67°; C2-C4-C5-C6 -107°; C5-C6-C7-C8 180°; C7-C8-C9-C10 -180°; C9-C10-C11-C12 2° | 2.74 |
| 5 | C1-C2-C4-C5 -79°; C2-C4-C5-C6 -21°; C5-C6-C7-C8 180°; C7-C8-C9-C10 -179°; C9-C10-C11-C12 -175° | 4.31 |

CC(=O)C/C=C/C=C\C=C\c1ccc(C)cc1

| conformer | shape | relative energy (kJ/mol) |
| --- | --- | --- |
| 1 | C1-C2-C4-C5 83°; C2-C4-C5-C6 -115°; C5-C6-C7-C8 179°; C7-C8-C9-C10 179°; C9-C10-C11-C12 -5° | 0.00 |
| 2 | C1-C2-C4-C5 -48°; C2-C4-C5-C6 -110°; C5-C6-C7-C8 -180°; C7-C8-C9-C10 180°; C9-C10-C11-C12 2° | 2.05 |
| 3 | C1-C2-C4-C5 -49°; C2-C4-C5-C6 -108°; C5-C6-C7-C8 -179°; C7-C8-C9-C10 -180°; C9-C10-C11-C12 -177° | 2.15 |
| 4 | C1-C2-C4-C5 82°; C2-C4-C5-C6 19°; C5-C6-C7-C8 180°; C7-C8-C9-C10 -179°; C9-C10-C11-C12 2° | 3.42 |